Relaxed molecules, calculated positions (Å). Atoms in no particular order

atom  x (Å)   y (Å)   z (Å)
C1    -0.649  0.083   0.976
C2    1.245   -2.212  0.065
H3    -1.431  -2.737  -1.802
H4    -2.483  -2.475  1.496
H5    1.800   -1.592  -0.640
H6    -2.371  -1.299  -1.418
C7    -1.440  -2.774  1.386
H8    1.760   -2.183  1.026
H9    -1.599  1.218   -2.098
H10   -0.797  -1.145  -2.209
H11   -0.348  2.220   0.635
H12   -0.987  -2.772  2.379
H13   0.519   -0.688  2.781
H14   -1.426  -3.801  1.017
C15   -1.358  -1.704  -1.460
H16   -0.308  0.860   3.013
H17   -1.176  2.875   -1.618
C18   0.191   0.224   2.282
P19   0.713   1.324   -1.351
Si20  -0.526  -1.635  0.213
H21   -1.715  0.297   1.098
H22   1.276   -3.242  -0.294
C23   0.169   1.283   0.401
C24   1.692   2.877   -1.281
H25   2.026   0.349   1.094
H26   -0.626  2.218   -3.174
C27   1.246   1.007   1.478
H28   1.126   3.690   -0.821
H29   2.602   2.709   -0.705
H30   1.983   3.174   -2.288
H31   1.710   1.871   1.950
C32   -0.819  1.978   -2.129

Bonds of each atom but hydrogen, with their lengths:
C1: C18 1.559, Si20 1.884, H21 1.094, C23 1.562
C2: H5 1.091, H8 1.091, Si20 1.868, H22 1.091
C7: H4 1.091, H12 1.091, H14 1.091, Si20 1.873
C15: H3 1.091, H6 1.092, H10 1.090, Si20 1.870
C18: C1 1.559, H13 1.090, H16 1.090, C27 1.540
P19: C23 1.835, C24 1.837, C32 1.838
Si20: C1 1.884, C2 1.868, C7 1.873, C15 1.870
C23: C1 1.562, H11 1.095, P19 1.835, C27 1.548
C24: P19 1.837, H28 1.092, H29 1.090, H30 1.089
C27: C18 1.540, C23 1.548, H25 1.090, H31 1.088
C32: H9 1.089, H17 1.092, P19 1.838, H26 1.089

SMILES: CP(C)[C@@H]1CC[C@@H]1[Si](C)(C)C

Atoms in the order of the SMILES: C32, P19, C24, C23, C27, C18, C1, Si20, C2, C15, C7

---

atom  x (Å)   y (Å)   z (Å)
H1    -1.747  1.580   0.905
H2    1.896   -1.780  2.077
O3    0.407   -2.273  -1.113
H4    -0.564  0.171   -1.539
H5    1.985   -3.279  1.114
C6    0.656   2.424   -2.132
H7    -1.545  -1.442  0.389
C8    -1.216  -0.547  0.915
C9    -0.422  0.755   -0.627
H10   0.526   1.776   -2.989
C11   1.395   -2.391  1.328
H12   0.396   -2.675  1.652
H13   -2.662  0.681   -0.325
H14   -1.387  -0.652  1.983
C15   0.203   -0.163  0.453
H16   0.384   2.721   -0.079
S17   1.260   -1.464  -0.205
H18   0.775   0.398   1.195
H19   1.136   3.377   -2.295
C20   -1.721  0.735   0.217
C21   0.239   2.052   -0.922

Bonds of each atom but hydrogen, with their lengths:
O3: S17 1.485
C6: H10 1.082, H19 1.079, C21 1.333
C8: H7 1.089, H14 1.087, C15 1.541, C20 1.545
C9: H4 1.092, C15 1.549, C20 1.549, C21 1.485
C11: H2 1.089, H5 1.087, H12 1.088, S17 1.797
C15: C8 1.541, C9 1.549, S17 1.801, H18 1.092
S17: O3 1.485, C11 1.797, C15 1.801
C20: H1 1.090, C8 1.545, C9 1.549, H13 1.087
C21: C6 1.333, C9 1.485, H16 1.086

Double bonds: O3=S17, C6=C21

SMILES: C=C[C@@H]1CC[C@H]1[S@@](C)=O

Atoms in the order of the SMILES: C6, C21, C9, C20, C8, C15, S17, C11, O3

---

atom  x (Å)   y (Å)   z (Å)
H1    1.469   1.232   0.590
H2    1.943   4.469   -2.182
C3    0.091   3.385   -2.310
H4    -1.648  2.110   -2.202
C5    1.847   2.871   -0.754
O6    0.914   -2.631  1.331
H7    -2.012  -0.984  1.476
C8    -0.374  -0.526  0.260
C9    1.354   3.654   -1.788
C10   -0.668  2.338   -1.809
H11   2.822   3.077   -0.335
Cl12  -0.608  -5.225  1.976
H13   -0.303  3.990   -3.115
C14   -1.020  -1.271  1.152
C15   -0.438  -2.522  1.726
H16   -2.285  -3.639  1.523
O17   -0.977  0.559   -0.308
H18   -0.510  -2.487  2.819
C19   -0.159  1.558   -0.776
H20   1.232   -3.484  1.641
C21   1.093   1.822   -0.234
H22   0.624   -0.758  -0.083
H23   -1.144  -3.822  0.163
C24   -1.240  -3.719  1.239

Bonds of each atom but hydrogen, with their lengths:
C3: C9 1.393, C10 1.387, H13 1.081
C5: C9 1.388, H11 1.081, C21 1.393
O6: C15 1.413, H20 0.962
C8: C14 1.330, O17 1.365, H22 1.080
C9: H2 1.080, C3 1.393, C5 1.388
C10: C3 1.387, H4 1.080, C19 1.391
Cl12: C24 1.792
C14: H7 1.082, C8 1.330, C15 1.494
C15: O6 1.413, C14 1.494, H18 1.096, C24 1.521
O17: C8 1.365, C19 1.373
C19: C10 1.391, O17 1.373, C21 1.390
C21: H1 1.081, C5 1.393, C19 1.390
C24: Cl12 1.792, C15 1.521, H16 1.086, H23 1.085

Double bond: C8=C14
Aromatic bonds: C3:C9, C3:C10, C5:C9, C5:C21, C10:C19, C19:C21

SMILES: O[C@@H](/C=C/Oc1ccccc1)CCl

Atoms in the order of the SMILES: O6, C15, C14, C8, O17, C19, C10, C3, C9, C5, C21, C24, Cl12

---

atom  x (Å)   y (Å)   z (Å)
H1    -1.151  1.853   0.593
H2    -2.113  2.202   -0.855
F3    2.997   0.328   0.494
Cl4   -3.057  0.494   0.424
O5    0.775   0.404   0.671
N6    -0.537  -1.548  0.122
C7    -1.672  1.415   -0.251
F8    1.990   -1.301  1.470
C9    -0.750  0.567   -1.102
F10   2.054   0.647   2.390
H11   0.017   -2.050  0.801
H12   -1.315  0.006   -1.843
O13   1.182   -0.828  -1.222
H14   -1.428  -1.296  0.526
H15   -0.080  1.243   -1.633
C16   0.159   -0.413  -0.373
H17   0.996   -1.745  -1.437
C18   1.933   0.020   1.226

Bonds of each atom but hydrogen, with their lengths:
F3: C18 1.328
Cl4: C7 1.795
O5: C16 1.462, C18 1.340
N6: H11 1.010, H14 1.010, C16 1.420
C7: H1 1.084, H2 1.086, Cl4 1.795, C9 1.514
F8: C18 1.345
C9: C7 1.514, H12 1.088, H15 1.090, C16 1.523
F10: C18 1.328
O13: C16 1.393, H17 0.960
C16: O5 1.462, N6 1.420, C9 1.523, O13 1.393
C18: F3 1.328, O5 1.340, F8 1.345, F10 1.328

SMILES: N[C@@](O)(CCCl)OC(F)(F)F

Atoms in the order of the SMILES: N6, C16, O13, C9, C7, Cl4, O5, C18, F3, F8, F10

---

atom  x (Å)   y (Å)   z (Å)
N1    1.495   -0.633  2.108
C2    -0.644  1.393   -0.883
H3    1.372   -0.330  -1.280
H4    -0.122  1.568   -1.827
C5    2.372   1.063   0.687
H6    -0.166  2.000   -0.113
H7    -1.672  1.742   -0.996
H8    -2.454  -0.053  0.627
H9    -1.336  -1.334  1.118
O10   3.086   1.981   0.578
C11   -1.255  -0.902  -1.632
H12   -1.265  -1.965  -1.383
C13   1.594   0.005   0.820
H14   2.398   -0.820  2.517
H15   -0.705  -0.778  -2.566
H16   0.854   -1.645  -0.235
C17   0.839   -0.558  -0.353
H18   -2.284  -0.584  -1.803
C19   -0.617  -0.086  -0.510
H20   -1.026  0.342   1.578
C21   -1.402  -0.300  0.780
H22   0.940   -0.107  2.767

Bonds of each atom but hydrogen, with their lengths:
N1: C13 1.441, H14 1.009, H22 1.009
C2: H4 1.093, H6 1.091, H7 1.091, C19 1.526
C5: O10 1.168, C13 1.320
O10: C5 1.168
C11: H12 1.092, H15 1.091, H18 1.091, C19 1.527
C13: N1 1.441, C5 1.320, C17 1.504
C17: H3 1.093, C13 1.504, H16 1.093, C19 1.539
C19: C2 1.526, C11 1.527, C17 1.539, C21 1.525
C21: H8 1.091, H9 1.090, C19 1.525, H20 1.091

Double bonds: C5=O10, C5=C13

SMILES: CC(C)(C)CC(N)=C=O

Atoms in the order of the SMILES: C2, C19, C21, C11, C17, C13, N1, C5, O10

---

atom  x (Å)   y (Å)   z (Å)
H1    -0.555  -0.247  -2.744
H2    -1.585  -1.704  -2.303
C3    0.310   0.846   1.110
C4    -1.072  -0.809  -1.976
F5    0.901   1.251   3.329
C6    1.120   0.663   2.142
H7    -0.559  1.480   1.224
C8    0.542   0.182   -0.211
H9    -0.824  -1.521  0.081
O10   -1.791  -0.011  -1.031
C11   -0.617  -0.697  -0.593
H12   1.452   -0.419  -0.175
H13   2.012   0.052   2.142
H14   0.670   0.935   -0.992

Bonds of each atom but hydrogen, with their lengths:
C3: C6 1.325, H7 1.082, C8 1.497
C4: H1 1.083, H2 1.082, O10 1.431, C11 1.460
F5: C6 1.343
C6: C3 1.325, F5 1.343, H13 1.081
C8: C3 1.497, C11 1.504, H12 1.091, H14 1.092
O10: C4 1.431, C11 1.429
C11: C4 1.460, C8 1.504, H9 1.084, O10 1.429

Double bond: C3=C6

SMILES: F/C=C/C[C@@H]1CO1

Atoms in the order of the SMILES: F5, C6, C3, C8, C11, C4, O10